## Bonds broken and formed, calculated (isolated molecules, 298.15 K, bond dissociation enthalpies in kcal/mol, ±0.5 kcal/mol)

OC(O)(Br)CCCl + chlorine (ClCl) → dichloromethane (ClCCl) + OC(O)(Br)CCl; broken C-C in OC(O)(Br)CCCl 89.8, Cl-Cl in chlorine (ClCl) 57.8; formed C-Cl in dichloromethane (ClCCl) 78.8, C-Cl in OC(O)(Br)CCl 83.3; ΔH 147.6 - 162.1 = -14.5 kcal/mol

OC(O)(CF)CS + hydrogen peroxide (OO) → OC(O)(O)CS + OCF; broken C-C in OC(O)(CF)CS 89.1, O-O in hydrogen peroxide (OO) 50.1; formed C-O in OC(O)(O)CS 103.1, C-O in OCF 103.1; ΔH 139.2 - 206.2 = -67.0 kcal/mol

OC(O)CC1CC1 + hydrogen fluoride (F) → OC(O)F + methylcyclopropane (CC1CC1); broken C-C in OC(O)CC1CC1 89.0, F-H in hydrogen fluoride (F) 136.3; formed C-F in OC(O)F 123.7, C-H in methylcyclopropane (CC1CC1) 98.5; ΔH 225.3 - 222.2 = 3.1 kcal/mol

OC(O)CC1CO1 + hydrogen sulfide (S) → OC(S)CC1CO1 + water (O); broken C-O in OC(O)CC1CO1 98.4, S-H in hydrogen sulfide (S) 90.9; formed C-S in OC(S)CC1CO1 69.8, O-H in water (O) 118.6; ΔH 189.3 - 188.4 = 0.9 kcal/mol